Calculated bond lengths and angles (isolated molecules, atoms numbered as in the SMILES, hydrogens last)

NCCNC(=O)OC[N+](=O)[O-]:

bond: length (Å)
N1-C2: 1.463
C2-C3: 1.515
C3-N4: 1.446
N4-C5: 1.339
C5=O6: 1.206
C5-O7: 1.382
O7-C8: 1.377
C8-N9: 1.516
N9=O10: 1.214
N9-O11: 1.219

angle: value (degrees)
N1-C2-C3: 109.3
C2-C3-N4: 109.0
C3-N4-C5: 120.9
N4-C5-O6: 127.3
N4-C5-O7: 109.8
O6-C5-O7: 122.9
C5-O7-C8: 113.9
O7-C8-N9: 111.0
C8-N9-O10: 118.8
C8-N9-O11: 114.5
O10-N9-O11: 126.7

O=C[C@H]1CNCCO1:

bond: length (Å)
O1=C2: 1.206
C2-C3: 1.509
C3-C4: 1.517
C4-N5: 1.457
N5-C6: 1.458
C6-C7: 1.514
C7-O8: 1.421
O8-C3: 1.414

angle: value (degrees)
O1-C2-C3: 123.1
C2-C3-C4: 112.3
C2-C3-O8: 106.6
C4-C3-O8: 111.4
C3-C4-N5: 107.7
C4-N5-C6: 110.1
N5-C6-C7: 108.3
C6-C7-O8: 110.9
C7-O8-C3: 111.0

N[C@]1(CSc2ccccn2)CCC[C@@H](S(N)(=O)=O)[C@H]2OC[C@H]21:

bond: length (Å)
N1-C2: 1.463
C2-C3: 1.549
C3-S4: 1.803
S4-C5: 1.765
C5:C6: 1.402
C6:C7: 1.381
C7:C8: 1.394
C8:C9: 1.383
C9:N10: 1.342
C2-C11: 1.534
C11-C12: 1.525
C12-C13: 1.523
C13-C14: 1.523
C14-S15: 1.789
S15-N16: 1.652
S15=O17: 1.428
S15=O18: 1.432
C14-C19: 1.521
C19-O20: 1.445
O20-C21: 1.440
C21-C22: 1.537
C22-C2: 1.529
N10:C5: 1.329
C22-C19: 1.542

angle: value (degrees)
N1-C2-C3: 112.7
N1-C2-C11: 109.5
N1-C2-C22: 106.9
C3-C2-C11: 108.2
C3-C2-C22: 104.8
C11-C2-C22: 114.9
C2-C3-S4: 115.1
C3-S4-C5: 102.5
S4-C5-C6: 116.3
S4-C5-N10: 120.5
C6-C5-N10: 123.1
C5-C6-C7: 118.4
C6-C7-C8: 119.0
C7-C8-C9: 118.1

COCC(=O)/C=C(/O)CF:

bond: length (Å)
C1-O2: 1.410
O2-C3: 1.403
C3-C4: 1.516
C4=O5: 1.226
C4-C6: 1.449
C6=C7: 1.348
C7-O8: 1.339
C7-C9: 1.509
C9-F10: 1.398

angle: value (degrees)
C1-O2-C3: 111.3
O2-C3-C4: 111.9
C3-C4-O5: 117.6
C3-C4-C6: 118.6
O5-C4-C6: 123.8
C4-C6-C7: 120.7
C6-C7-O8: 119.9
C6-C7-C9: 124.6
O8-C7-C9: 115.5
C7-C9-F10: 108.0

C(=N/[C@H]1CCCOC1)/[C@H]1CSc2ncoc21:

bond: length (Å)
C1=N2: 1.270
N2-C3: 1.451
C3-C4: 1.525
C4-C5: 1.525
C5-C6: 1.518
C6-O7: 1.418
O7-C8: 1.412
C1-C9: 1.520
C9-C10: 1.557
C10-S11: 1.847
S11-C12: 1.748
C12:N13: 1.382
N13:C14: 1.295
C14:O15: 1.363
O15:C16: 1.362
C8-C3: 1.527
C16-C9: 1.484
C16:C12: 1.343

angle: value (degrees)
N2-C1-C9: 130.1
C1-N2-C3: 121.9
N2-C3-C4: 109.3
N2-C3-C8: 107.7
C4-C3-C8: 109.0
C3-C4-C5: 109.6
C4-C5-C6: 110.0
C5-C6-O7: 111.4
C6-O7-C8: 111.3
O7-C8-C3: 111.2
C1-C9-C10: 111.6
C1-C9-C16: 119.0
C10-C9-C16: 101.1
C9-C10-S11: 110.0